**Enthalpies of homolysis of CC(=O)C1CCCCC1C(C)C (calculated, isolated molecules, 298.15 K, machine-learned potential, ±0.5 kcal/mol)**

{"bond": "C-H", "radicals_formed": "[CH2]C(C)C1CCCCC1C(C)=O + [H]", "enthalpy_of_homolysis_kcal_per_mol": 101.1}
{"bond": "C-H", "radicals_formed": "CC(=O)C1[CH]CCCC1C(C)C + [H]", "enthalpy_of_homolysis_kcal_per_mol": 99.6}
{"bond": "C-H", "radicals_formed": "CC(=O)C1CC[CH]CC1C(C)C + [H]", "enthalpy_of_homolysis_kcal_per_mol": 99.3}
{"bond": "C-H", "radicals_formed": "CC(=O)C1C[CH]CCC1C(C)C + [H]", "enthalpy_of_homolysis_kcal_per_mol": 99.0}
{"bond": "C-H", "radicals_formed": "CC(=O)C1CCC[CH]C1C(C)C + [H]", "enthalpy_of_homolysis_kcal_per_mol": 98.4}
{"bond": "C-H", "radicals_formed": "CC(=O)C1CCCC[C]1C(C)C + [H]", "enthalpy_of_homolysis_kcal_per_mol": 97.5}
{"bond": "C-H", "radicals_formed": "[CH2]C(=O)C1CCCCC1C(C)C + [H]", "enthalpy_of_homolysis_kcal_per_mol": 96.0}
{"bond": "C-H", "radicals_formed": "C[C](C)C1CCCCC1C(C)=O + [H]", "enthalpy_of_homolysis_kcal_per_mol": 95.4}
{"bond": "C-H", "radicals_formed": "CC(=O)[C]1CCCCC1C(C)C + [H]", "enthalpy_of_homolysis_kcal_per_mol": 88.8}
{"bond": "C-C", "radicals_formed": "C[CH]C1CCCCC1C(C)=O + [CH3]", "enthalpy_of_homolysis_kcal_per_mol": 86.7}
{"bond": "C-C", "radicals_formed": "CC(=O)C1[CH]CCCC1 + C[CH]C", "enthalpy_of_homolysis_kcal_per_mol": 85.5}
{"bond": "C-C", "radicals_formed": "[CH3] + CC(C)C1CCCCC1[C]=O", "enthalpy_of_homolysis_kcal_per_mol": 83.7}
{"bond": "C-C", "radicals_formed": "C[C]=O + CC(C)C1[CH]CCCC1", "enthalpy_of_homolysis_kcal_per_mol": 82.0}